# Electron affinities of radicals (calculated, gas phase, 298.15 K, ±0.6 kcal/mol)

radical,anion,electron affinity (kcal/mol)
CN(C=Cc1ccc([NH])cc1)CB(O)O,CN(C=Cc1ccc([NH-])cc1)CB(O)O,38.7
CN([CH]S(C)=O)C=Cc1ccco1,CN(C=Cc1ccco1)[CH-]S(C)=O,41.5
[CH2]S(=O)CN(C)C=Cc1ccco1,[CH2-]S(=O)CN(C)C=Cc1ccco1,46.4
CN(C=Cc1ccc(N)cc1)CB([O])O,CN(C=Cc1ccc(N)cc1)CB([O-])O,57.3
CN(C=Cc1ccc(F)cc1)C[O],CN(C=Cc1ccc(F)cc1)C[O-],63.3